**Bond lengths and angles of FC(F)(F)c1cc[nH]c1C(F)(F)F, calculated (gas phase, atoms numbered as in the SMILES, hydrogens last)**

| bond | length (Å) |
| --- | --- |
| F1-C2 | 1.337 |
| C2-F3 | 1.339 |
| C2-F4 | 1.337 |
| C2-C5 | 1.487 |
| C5:C6 | 1.416 |
| C6:C7 | 1.373 |
| C7:N8 | 1.364 |
| N8:C9 | 1.362 |
| C9-C10 | 1.489 |
| C10-F11 | 1.345 |
| C10-F12 | 1.329 |
| C10-F13 | 1.335 |
| C9:C5 | 1.377 |

| angle | value (degrees) |
| --- | --- |
| F1-C2-F3 | 106.9 |
| F1-C2-F4 | 107.6 |
| F1-C2-C5 | 110.7 |
| F3-C2-F4 | 106.9 |
| F3-C2-C5 | 112.4 |
| F4-C2-C5 | 112.1 |
| C2-C5-C6 | 125.6 |
| C2-C5-C9 | 127.0 |
| C6-C5-C9 | 107.4 |
| C5-C6-C7 | 107.1 |
| C6-C7-N8 | 108.0 |
| C7-N8-C9 | 109.9 |
| N8-C9-C10 | 120.3 |
| N8-C9-C5 | 107.6 |